## Geometry and vibrations of CC(=O)CNc1ccccc1, C9H11NO (calculated, isolated molecules, Å, at the energy minimum)

22
CC(=O)CNc1ccccc1
H -1.8615 -2.8188 2.7651
H 0.5908 3.3054 -3.3327
H -0.5786 -2.6951 3.9853
O 1.0144 -2.3223 2.0517
H 1.2620 -1.2096 0.2088
C 1.6282 1.6068 -2.5113
H -1.4593 2.8835 -2.0079
C -0.6757 1.1514 -1.0298
H 2.4181 -0.1318 -1.5354
C 0.4147 0.2890 -0.8847
N 0.3698 -0.8123 -0.0440
H -0.6970 0.1039 1.5356
C -0.6047 2.2287 -1.9090
C -0.0974 -1.8455 2.0913
H -1.5660 -1.2735 3.5485
C 1.5692 0.5314 -1.6414
H -1.5650 -1.1737 0.7011
C -0.5684 -0.8678 1.0351
H -1.5842 0.9808 -0.4703
C -1.0826 -2.1760 3.1767
H 2.5319 1.7780 -3.0795
C 0.5412 2.4674 -2.6533

Vibrational wavenumbers, cm⁻¹: 45, 58, 92, 101, 148, 237, 251, 314, 415, 448, 482, 518, 540, 608, 628, 634, 704, 762, 824, 830, 878, 886, 891, 974, 984, 992, 1012, 1049, 1090, 1103, 1171, 1177, 1199, 1215, 1251, 1290, 1350, 1362, 1376, 1404, 1468, 1474, 1487, 1496, 1529, 1549, 1636, 1660, 1782, 2959, 3025, 3048, 3119, 3167, 3172, 3182, 3192, 3200, 3211, 3578
Zero-point energy: 479.9 kJ/mol
Entropy at 298.15 K (vibrations below 60 cm^-1 counted as 60): 427.1 J/(mol K)
Rotational constants (GHz): 3.443, 0.505, 0.446